Calculated proton affinities (isolated molecules, 298.15 K, machine-learned potential, ±0.02 eV)

**C#CCOC(=O)C(O)C(C)(C)C**

ion formed: atom | proton affinity (eV)
C#CCOC(=[OH+])C(O)C(C)(C)C: O | 8.844
C#CC[OH+]C(=O)C(O)C(C)(C)C: O | 8.108

**C=CN1CCOC(C)C1**

C=C[NH+]1CCOC(C)C1: N | 9.535
C=CN1CC[OH+]C(C)C1: O | 8.509

**CSC1CCCC1O**

C[SH+]C1CCCC1O: S | 9.006
CSC1CCCC1[OH2+]: O | 8.712

**CCC1OCCCS1**

CCC1OCCC[SH+]1: S | 8.897
CCC1[OH+]CCCS1: O | 8.576

**CC(C)N(O)C(=O)O**

CC(C)N(O)C(O)=[OH+]: O | 8.927
CC(C)N(O)C(=O)[OH2+]: O | 7.642